# Acidities, computed (gas phase, 298.15 K, machine-learned potential, ±2 kJ/mol)

## c1ccc(-c2c[nH]c3ccccc23)cc1

ion formed: atom, deprotonation enthalpy (kJ/mol)
- c1ccc(-c2c[n-]c3ccccc23)cc1: N, 1434.1

## c1ccc(Cc2c[nH]c3ccccc23)cc1

- c1ccc(Cc2c[n-]c3ccccc23)cc1: N, 1452.2

## c1ccc(Oc2c[nH]c3ccccc23)cc1

- c1ccc(Oc2c[n-]c3ccccc23)cc1: N, 1436.3

## indole, c1ccc2[nH]ccc2c1

- c1ccc2[n-]ccc2c1: N, 1463.5

## c1ccc2c(-c3ccncc3)c[nH]c2c1

- c1ccc2c(-c3ccncc3)c[n-]c2c1: N, 1409.3

## c1ccc2c(C3CC3)c[nH]c2c1

- c1ccc2c(C3CC3)c[n-]c2c1: N, 1461.1

## c1ccc2c(C3CCC3)c[nH]c2c1

- c1ccc2c(C3CCC3)c[n-]c2c1: N, 1459.4

## c1ccc2c(C3CO3)c[nH]c2c1

- c1ccc2c(C3CO3)c[n-]c2c1: N, 1443.4

## c1csc(-c2c[nH]c3ccccc23)c1

- c1csc(-c2c[n-]c3ccccc23)c1: N, 1424.2

## 1-ethynylnaphthalene, C#Cc1cccc2ccccc12

- [C-]#Cc1cccc2ccccc12: C, 1538.0

## 1-acetamidonaphthalene, CC(=O)Nc1cccc2ccccc12

- CC(=O)[N-]c1cccc2ccccc12: N, 1436.7
- [CH2-]C(=O)Nc1cccc2ccccc12: C, 1526.9